## Deprotonation enthalpies, calculated (gas phase, 298.15 K, machine-learned potential, ±0.5 kcal/mol)

### CCC=COS(C)(=O)=O

ion formed	atom	deprotonation enthalpy (kcal/mol)
[CH2-]S(=O)(=O)OC=CCC	C	357.4

### CN(C)C=CC(=O)O

ion formed	atom	deprotonation enthalpy (kcal/mol)
CN(C)C=CC(=O)[O-]	O	350.9

### CN(C)C=CC(N)=O

ion formed	atom	deprotonation enthalpy (kcal/mol)
CN(C)C=CC([NH-])=O	N	363.6